Proton affinities (calculated, isolated molecules, 298.15 K, from a machine-learned potential, ±2 kJ/mol)

COC(CCc1ccccc1)=NCCl:

ion formed	atom	proton affinity (kJ/mol)
COC(CCc1ccccc1)=[NH+]CCl	N	946.1
C[OH+]C(CCc1ccccc1)=NCCl	O	812.2

COC(CCc1ccccc1)=NCN(C)C:

ion formed	atom	proton affinity (kJ/mol)
COC(CCc1ccccc1)=NC[NH+](C)C	N	1022.1
COC(CCc1ccccc1)=[NH+]CN(C)C	N	991.9

COC(CF)=NCS(C)(=O)=O:

ion formed	atom	proton affinity (kJ/mol)
COC(CF)=[NH+]CS(C)(=O)=O	N	903.7